Electron affinities of radicals, computed (gas phase, 298.15 K, ±0.02 eV):

| radical | anion | electron affinity (eV) |
| --- | --- | --- |
| Cc1oc(C[NH])cc1C(N)=O | Cc1oc(C[NH-])cc1C(N)=O | 1.270 |
| Cc1oc(CN)cc1C([NH])=O | Cc1oc(CN)cc1C([NH-])=O | 3.033 |
| COC(=O)N1CCN(C[O])CC1 | COC(=O)N1CCN(C[O-])CC1 | 2.342 |
| [O]Nc1ccn(C(F)(F)F)c1 | [O-]Nc1ccn(C(F)(F)F)c1 | 0.968 |
| O[N]c1ccn(C(F)(F)F)c1 | O[N-]c1ccn(C(F)(F)F)c1 | 1.196 |
| [CH2]C(=O)CCC(=N)Cc1ccccc1 | [CH2-]C(=O)CCC(=N)Cc1ccccc1 | 2.195 |
| CC(=O)[CH]CC(=N)Cc1ccccc1 | CC(=O)[CH-]CC(=N)Cc1ccccc1 | 2.273 |
| CC(=O)C=C[S] | CC(=O)C=C[S-] | 2.768 |
| [CH2]C(=O)CCSC(C)=O | [CH2-]C(=O)CCSC(C)=O | 2.057 |
| CC(=O)[CH]CSC(C)=O | CC(=O)[CH-]CSC(C)=O | 2.112 |
| [CH2]C(=O)SCCC(C)=O | [CH2-]C(=O)SCCC(C)=O | 2.383 |